Geometry (computed, isolated molecules, Å, at the energy minimum)

30
C12H12N4O2
C 0.12 -0.43 -0.80
H 0.44 -4.12 -4.36
O -1.47 3.96 3.79
N 0.12 -2.58 -1.15
H -0.24 1.56 -1.63
C 1.09 1.65 2.83
C -1.95 2.78 4.17
H 1.11 -1.05 2.44
C 0.37 1.61 0.41
N 0.50 -2.49 0.14
H 1.88 2.38 2.63
H 0.33 2.69 0.48
C 0.76 0.87 1.58
C -0.09 2.39 3.34
N -0.21 3.69 3.22
H 1.27 -1.97 -4.06
C 0.20 -2.19 -4.13
O -0.06 -3.55 -3.77
C 0.50 -1.16 0.36
H -2.92 2.78 4.64
C -0.13 -1.41 -1.77
H -0.12 -2.01 -5.16
N -1.18 1.78 3.94
H 0.06 -3.48 -1.59
H 1.44 0.97 3.61
C -0.58 -1.31 -3.18
C 0.82 -0.49 1.56
H -0.48 -0.27 -3.50
H -1.64 -1.57 -3.26
C 0.05 0.98 -0.76
SMILES: OCCc1[nH]nc2cc(Cc3ncon3)ccc12

27
C10H11N5O
H 2.78 -3.60 1.39
N 3.42 -2.61 -0.28
H -0.45 -1.38 3.46
H -1.60 2.25 -4.04
C 0.32 -2.19 1.64
N -0.86 1.30 -2.38
H -0.60 -2.01 1.10
H -2.92 3.82 -0.27
C -1.59 2.13 -0.24
N 2.89 -1.67 -0.99
C -2.34 3.11 -0.86
C 0.88 -0.27 -1.03
C -1.61 2.24 -2.96
N -0.09 0.27 -0.38
C 0.42 -1.21 2.81
N 2.55 -2.87 0.73
H 0.27 -3.21 2.04
C 1.69 -1.31 -0.43
H -1.54 2.04 0.83
C -2.36 3.17 -2.25
H 1.31 -1.43 3.40
H 0.15 0.20 1.49
C 1.46 -2.09 0.68
C -0.86 1.25 -1.04
O 0.48 0.13 2.41
H 1.13 0.03 -2.04
H -2.94 3.91 -2.78
SMILES: OCCc1[nH]nnc1/C=N/c1ccccn1

27
C10H11N5O
H 1.44 -2.26 -3.08
C 1.35 -1.34 -2.52
C -0.62 -0.83 0.86
H -1.35 -1.62 1.04
H 3.26 -1.52 -1.52
C 0.55 -1.04 1.80
C -1.68 1.88 -1.15
N -2.33 2.04 2.30
H 2.98 0.64 -0.33
O 0.03 -1.15 3.13
N 1.13 1.05 -1.10
N -0.95 1.48 -2.11
H 0.76 -1.22 3.74
H 1.25 -0.20 1.73
C 2.21 0.27 -0.99
C -1.71 1.54 0.27
H -1.53 0.36 3.16
C 2.36 -0.93 -1.66
H -2.45 2.61 -1.41
C 0.24 -0.53 -2.68
C 0.16 0.64 -1.92
C -1.29 0.49 1.07
N -1.70 0.86 2.30
H -0.28 -0.92 -0.16
N -2.36 2.45 1.07
H -0.56 -0.78 -3.36
H 1.07 -1.96 1.53
SMILES: OCCc1[nH]nnc1/C=N\c1ccccn1